A relaxed molecule, computed positions (Å). Atoms in the order of the SMILES, hydrogens last

C[S@@](=O)[C@@H]1CC[C@@H](CCO)C1=O:

atom  x (Å)   y (Å)   z (Å)
C1    -0.355  2.419   2.980
S2    -1.408  1.233   2.134
O3    -2.216  2.013   1.164
C4    -0.086  0.448   1.157
C5    0.592   1.382   0.157
C6    0.802   0.516   -1.095
C7    -0.451  -0.358  -1.152
C8    -0.431  -1.605  -2.021
C9    0.813   -2.458  -1.824
O10   1.114   -2.679  -0.454
C11   -0.737  -0.645  0.309
O12   -1.373  -1.569  0.755
H13   -1.007  3.011   3.618
H14   0.379   1.889   3.584
H15   0.124   3.059   2.243
H16   0.595   -0.028  1.865
H17   -0.092  2.201   -0.074
H18   1.521   1.798   0.538
H19   1.685   -0.110  -0.967
H20   0.935   1.118   -1.992
H21   -1.292  0.281   -1.454
H22   -0.501  -1.331  -3.075
H23   -1.320  -2.193  -1.783
H24   1.690   -1.963  -2.236
H25   0.692   -3.406  -2.354
H26   0.324   -3.022  -0.027

Double bonds: S2=O3, C11=O12

Angles: C1–S2–O3 106°, C1–S2–C4 96°, O3–S2–C4 106°, S2–C4–C5 114°, S2–C4–C11 107°, C5–C4–C11 105°, C4–C5–C6 104°, C5–C6–C7 104°, C6–C7–C8 119°, C6–C7–C11 103°, C8–C7–C11 113°, C7–C8–C9 113°, C8–C9–O10 113°, C4–C11–C7 109°, C4–C11–O12 125°, C7–C11–O12 127°

C7 [C@@H]: H21, C8, C11 clockwise seen from C6